**Bond lengths and angles (calculated, gas phase, atoms numbered as in the SMILES, hydrogens last)**

**FC(F)(F)c1ccc2ncncc2c1**

bond     length (Å)
F1-C2    1.339
C2-F3    1.340
C2-F4    1.334
C2-C5    1.499
C5:C6    1.417
C6:C7    1.368
C7:C8    1.416
C8:N9    1.361
N9:C10   1.310
C10:N11  1.361
N11:C12  1.311
C12:C13  1.414
C13:C14  1.414
C14:C5   1.368
C13:C8   1.409
C6-H15   1.081
C7-H16   1.080
C10-H17  1.081
C12-H18  1.085
C14-H19  1.081

angle      value (degrees)
F1-C2-F3   106.7
F1-C2-F4   107.4
F1-C2-C5   111.3
F3-C2-F4   107.4
F3-C2-C5   111.3
F4-C2-C5   112.4
C2-C5-C6   117.9
C2-C5-C14  121.1
C6-C5-C14  121.0
C5-C6-C7   120.5
C6-C7-C8   119.7
C7-C8-N9   119.5
C7-C8-C13  119.4
N9-C8-C13  121.1

**Cc1c[nH]c2cc(Br)ccc12**

bond     length (Å)
C1-C2    1.491
C2:C3    1.366
C3:N4    1.382
N4:C5    1.370
C5:C6    1.395
C6:C7    1.381
C7-Br8   1.892
C7:C9    1.403
C9:C10   1.383
C10:C11  1.400
C11:C2   1.436
C11:C5   1.412
C1-H12   1.090
C1-H13   1.088
C1-H14   1.091
C3-H15   1.077
N4-H16   1.001
C6-H17   1.080
C9-H18   1.079
C10-H19  1.082

angle       value (degrees)
C1-C2-C3    127.5
C1-C2-C11   126.4
C3-C2-C11   106.1
C2-C3-N4    110.1
C3-N4-C5    108.9
N4-C5-C6    130.1
N4-C5-C11   107.4
C6-C5-C11   122.5
C5-C6-C7    116.3
C6-C7-Br8   118.6
C6-C7-C9    122.9
Br8-C7-C9   118.4
C7-C9-C10   119.9
C9-C10-C11  119.3

**OCc1cccc(-c2ccccc2)n1**

bond     length (Å)
O1-C2    1.402
C2-C3    1.511
C3:C4    1.394
C4:C5    1.384
C5:C6    1.390
C6:C7    1.392
C7-C8    1.479
C8:C9    1.396
C9:C10   1.388
C10:C11  1.391
C11:C12  1.390
C12:C13  1.389
C7:N14   1.344
N14:C3   1.328
C13:C8   1.396
O1-H15   0.968
C2-H16   1.094
C2-H17   1.094
C4-H18   1.081
C5-H19   1.081
C6-H20   1.079
C9-H21   1.080
C10-H22  1.081
C11-H23  1.081
C12-H24  1.081
C13-H25  1.081

angle      value (degrees)
O1-C2-C3   112.1
C2-C3-C4   121.4
C2-C3-N14  115.8
C4-C3-N14  122.8
C3-C4-C5   118.2
C4-C5-C6   119.2
C5-C6-C7   119.1
C6-C7-C8   121.8
C6-C7-N14  121.4
C8-C7-N14  116.8
C7-C8-C9   120.0
C7-C8-C13  121.1
C9-C8-C13  118.9
C8-C9-C10  120.5

**OCc1nc(C2CC2)cs1**

bond    length (Å)
O1-C2   1.404
C2-C3   1.502
C3:N4   1.299
N4:C5   1.381
C5-C6   1.472
C6-C7   1.508
C7-C8   1.496
C5:C9   1.362
C9:S10  1.718
S10:C3  1.720
C8-C6   1.508
O1-H11  0.965
C2-H12  1.093
C2-H13  1.093
C6-H14  1.080
C7-H15  1.079
C7-H16  1.079
C8-H17  1.079
C8-H18  1.079
C9-H19  1.076

angle      value (degrees)
O1-C2-C3   110.8
C2-C3-N4   121.4
C2-C3-S10  123.8
N4-C3-S10  114.8
C3-N4-C5   111.3
N4-C5-C6   119.7
N4-C5-C9   114.3
C6-C5-C9   126.0
C5-C6-C7   119.2
C5-C6-C8   119.0
C7-C6-C8   59.5
C6-C7-C8   60.3
C7-C8-C6   60.2
C5-C9-S10  110.4

**CC(=O)CSC(=O)Cc1ccc(F)cc1**

bond     length (Å)
C1-C2    1.502
C2=O3    1.206
C2-C4    1.527
C4-S5    1.793
S5-C6    1.765
C6=O7    1.209
C6-C8    1.515
C8-C9    1.509
C9:C10   1.392
C10:C11  1.391
C11:C12  1.381
C12-F13  1.343
C12:C14  1.384
C14:C15  1.389
C15:C9   1.395
C1-H16   1.090
C1-H17   1.085
C1-H18   1.090
C4-H19   1.088
C4-H20   1.091
C8-H21   1.090
C8-H22   1.089
C10-H23  1.082
C11-H24  1.080
C14-H25  1.080
C15-H26  1.081

angle        value (degrees)
C1-C2-O3     123.2
C1-C2-C4     115.0
O3-C2-C4     121.7
C2-C4-S5     113.1
C4-S5-C6     96.9
S5-C6-O7     122.6
S5-C6-C8     114.0
O7-C6-C8     123.4
C6-C8-C9     110.3
C8-C9-C10    120.6
C8-C9-C15    120.3
C10-C9-C15   119.1
C9-C10-C11   121.0
C10-C11-C12  118.4

**C=CC(=O)/C=C/[C@@H](O)C1CCC1**

bond     length (Å)
C1=C2    1.336
C2-C3    1.483
C3=O4    1.221
C3-C5    1.484
C5=C6    1.334
C6-C7    1.490
C7-O8    1.419
C7-C9    1.517
C9-C10   1.547
C10-C11  1.545
C11-C12  1.544
C12-C9   1.544
C1-H13   1.080
C1-H14   1.080
C2-H15   1.082
C5-H16   1.079
C6-H17   1.085
C7-H18   1.100
O8-H19   0.959
C9-H20   1.092
C10-H21  1.088
C10-H22  1.092
C11-H23  1.087
C11-H24  1.088
C12-H25  1.091
C12-H26  1.087

angle        value (degrees)
C1-C2-C3     125.5
C2-C3-O4     118.9
C2-C3-C5     119.4
O4-C3-C5     121.7
C3-C5-C6     120.0
C5-C6-C7     124.8
C6-C7-O8     109.2
C6-C7-C9     110.8
O8-C7-C9     111.3
C7-C9-C10    118.0
C7-C9-C12    118.7
C10-C9-C12   88.3
C9-C10-C11   88.0
C10-C11-C12  88.4